Computed proton affinity by substituent (isolated molecules, 298.15 K, from a machine-learned potential, ±0.02 eV):

| substituent | molecule | product | proton affinity (eV) |
| --- | --- | --- | --- |
| nitro | O=C(O)c1cc([N+](=O)[O-])n[nH]1 | O=C(O)c1cc([N+](=O)[O-])[nH+][nH]1 | 8.387 |
| ethynyl | C#Cc1cc(C(=O)O)[nH]n1 | C#Cc1cc(C(=O)O)[nH][nH+]1 | 9.016 |
| H | O=C(O)c1ccn[nH]1 | O=C(O)c1cc[nH+][nH]1 | 9.016 |
| hydroxy | O=C(O)c1cc(O)n[nH]1 | O=C(O)c1cc(O)[nH+][nH]1 | 9.024 |
| vinyl | C=Cc1cc(C(=O)O)[nH]n1 | C=Cc1cc(C(=O)O)[nH][nH+]1 | 9.178 |
| acetoxy | CC(=O)Oc1cc(C(=O)O)[nH]n1 | CC(=O)Oc1cc(C(=O)O)[nH][nH+]1 | 9.265 |
| phenyl | O=C(O)c1cc(-c2ccccc2)n[nH]1 | O=C(O)c1cc(-c2ccccc2)[nH+][nH]1 | 9.275 |
| cyclopropyl | O=C(O)c1cc(C2CC2)n[nH]1 | O=C(O)c1cc(C2CC2)[nH+][nH]1 | 9.330 |